Conformers of c1cc2cc(Oc3cnc4oncc4c3)ccc2cn1 (calculated, isolated molecules, atoms numbered as in the SMILES, hydrogens last, ±0.4 kJ/mol):

conformer: shape | ΔE (kJ/mol)
- 1: C4-C5-O6-C7 -4°; C5-O6-C7-C8 -81° | 0.00
- 2: C4-C5-O6-C7 7°; C5-O6-C7-C8 75° | 0.12
- 3: C4-C5-O6-C7 -146°; C5-O6-C7-C8 48° | 3.87